Effects of one substituent (calculated, isolated molecules, 298.15 K, from a machine-learned potential, ±2 kJ/mol)

Bond dissociation enthalpy:

| substituent | molecule | product | bond dissociation enthalpy (kJ/mol) |
| --- | --- | --- | --- |
| benzyl | N#CCCC(=S)OCCc1ccccc1 | [CH2]CC#N + S=[C]OCCc1ccccc1 | 378.5 |
| propynyl | CC#CCOC(=S)CCC#N | CC#CCO[C]=S + [CH2]CC#N | 374.2 |
| amino | N#CCCC(=S)OCN | [CH2]CC#N + NCO[C]=S | 367.8 |
| H | COC(=S)CCC#N | CO[C]=S + [CH2]CC#N | 377.8 |
| dihydroxyboryl | N#CCCC(=S)OCB(O)O | [CH2]CC#N + OB(O)CO[C]=S | 386.5 |
| fluoro | N#CCCC(=S)OCF | [CH2]CC#N + FCO[C]=S | 377.0 |

| substituent | molecule | product | bond dissociation enthalpy (kJ/mol) |
| --- | --- | --- | --- |
| H | CNC(=O)C(N)O | C[NH] + NC(O)[C]=O | 432.6 |
| cyano | N#CCNC(=O)C(N)O | N#CC[NH] + NC(O)[C]=O | 430.0 |
| formyl | NC(O)C(=O)NCC=O | NC(O)[C]=O + [NH]CC=O | 433.3 |
| acetyl | CC(=O)CNC(=O)C(N)O | CC(=O)C[NH] + NC(O)[C]=O | 434.1 |
| bromo | NC(O)C(=O)NCBr | NC(O)[C]=O + [NH]CBr | 430.3 |
| carbamoyl | NC(=O)CNC(=O)C(N)O | [NH]CC(N)=O + NC(O)[C]=O | 428.4 |
| carboxy | NC(O)C(=O)NCC(=O)O | NC(O)[C]=O + [NH]CC(=O)O | 430.4 |
| cyclopropyl | NC(O)C(=O)NCC1CC1 | NC(O)[C]=O + [NH]CC1CC1 | 433.9 |
| chloro | NC(O)C(=O)NCCl | NC(O)[C]=O + [NH]CCl | 428.6 |
| tert-butyl | CC(C)(C)CNC(=O)C(N)O | CC(C)(C)C[NH] + NC(O)[C]=O | 434.1 |
| methyl | CCNC(=O)C(N)O | CC[NH] + NC(O)[C]=O | 433.2 |
| hydroxymethyl | NC(O)C(=O)NCCO | NC(O)[C]=O + [NH]CCO | 432.6 |
| methoxy | COCNC(=O)C(N)O | COC[NH] + NC(O)[C]=O | 434.1 |
| vinyl | C=CCNC(=O)C(N)O | C=CC[NH] + NC(O)[C]=O | 433.6 |
| acetamido | CC(=O)NCNC(=O)C(N)O | CC(=O)NC[NH] + NC(O)[C]=O | 440.2 |
| benzyl | NC(O)C(=O)NCCc1ccccc1 | NC(O)[C]=O + [NH]CCc1ccccc1 | 436.8 |
| ethynyl | C#CCNC(=O)C(N)O | C#CC[NH] + NC(O)[C]=O | 430.5 |
| fluoro | NC(O)C(=O)NCF | NC(O)[C]=O + [NH]CF | 426.4 |
| phenyl | NC(O)C(=O)NCc1ccccc1 | NC(O)[C]=O + [NH]Cc1ccccc1 | 435.4 |
| mercapto | NC(O)C(=O)NCS | NC(O)[C]=O + [NH]CS | 431.4 |

Proton affinity:

| substituent | molecule | product | proton affinity (kJ/mol) |
| --- | --- | --- | --- |
| methoxy | COc1cc(C(N)=O)[nH]n1 | COc1cc(C(N)=O)[nH][nH+]1 | 900.5 |
| formyl | NC(=O)c1cc(C=O)n[nH]1 | NC(=O)c1cc(C=O)[nH+][nH]1 | 857.0 |
| methyl | Cc1cc(C(N)=O)[nH]n1 | Cc1cc(C(N)=O)[nH][nH+]1 | 904.7 |
| dimethylamino | CN(C)c1cc(C(N)=O)[nH]n1 | CN(C)c1cc(C(N)=O)[nH][nH+]1 | 933.3 |
| benzyl | NC(=O)c1cc(Cc2ccccc2)n[nH]1 | NC(=O)c1cc(Cc2ccccc2)[nH+][nH]1 | 924.1 |
| amino | NC(=O)c1cc(N)n[nH]1 | NC(=O)c1cc(N)[nH+][nH]1 | 912.2 |
| nitro | NC(=O)c1cc([N+](=O)[O-])n[nH]1 | NC(=O)c1cc([N+](=O)[O-])[nH+][nH]1 | 823.9 |
| ethynyl | C#Cc1cc(C(N)=O)[nH]n1 | C#Cc1cc(C(N)=O)[nH][nH+]1 | 884.3 |
| isopropyl | CC(C)c1cc(C(N)=O)[nH]n1 | CC(C)c1cc(C(N)=O)[nH][nH+]1 | 912.4 |
| hydroxy | NC(=O)c1cc(O)n[nH]1 | NC(=O)c1cc(O)[nH+][nH]1 | 883.3 |
| phenyl | NC(=O)c1cc(-c2ccccc2)n[nH]1 | NC(=O)c1cc(-c2ccccc2)[nH+][nH]1 | 907.9 |
| ethyl | CCc1cc(C(N)=O)[nH]n1 | CCc1cc(C(N)=O)[nH][nH+]1 | 911.4 |
| bromo | NC(=O)c1cc(Br)n[nH]1 | NC(=O)c1cc(Br)[nH+][nH]1 | 870.0 |
| carboxy | NC(=O)c1cc(C(=O)O)n[nH]1 | NC(=O)c1cc(C(=O)O)[nH+][nH]1 | 869.7 |
| acetyl | CC(=O)c1cc(C(N)=O)[nH]n1 | CC(=O)c1cc(C(N)=O)[nH][nH+]1 | 874.1 |
| vinyl | C=Cc1cc(C(N)=O)[nH]n1 | C=Cc1cc(C(N)=O)[nH][nH+]1 | 899.0 |
| hydroxymethyl | NC(=O)c1cc(CO)n[nH]1 | NC(=O)c1cc(CO)[nH+][nH]1 | 912.4 |
| methylthio | CSc1cc(C(N)=O)[nH]n1 | CSc1cc(C(N)=O)[nH][nH+]1 | 899.0 |
| chloro | NC(=O)c1cc(Cl)n[nH]1 | NC(=O)c1cc(Cl)[nH+][nH]1 | 865.5 |
| cyclopropyl | NC(=O)c1cc(C2CC2)n[nH]1 | NC(=O)c1cc(C2CC2)[nH+][nH]1 | 913.4 |